Tautomers (calculated, isolated molecules, 298.15 K, from a machine-learned potential, ±2 kJ/mol)

| tautomer A | tautomer B | ΔH (A to B) (kJ/mol) | ΔG (A to B) (kJ/mol) |
| --- | --- | --- | --- |
| CC(=O)CNC(O)=NCN=C(C)O | CC(=O)CNC(=O)NCNC(C)=O | -125 | -127 |
| CC(=O)CNC(=O)NCN=C(C)O | CC(=O)CNC(=O)NCNC(C)=O | -54 | -55 |
| C=C(O)CN=C(O)NCN=C(C)O | CC(=O)CNC(=O)NCNC(C)=O | -159 | -167 |
| C=C(O)CNC(O)=NCNC(C)=O | CC(=O)CNC(=O)NCNC(C)=O | -85 | -92 |
| C=C(O)CNC(=O)NCOC(=C)O | CC(=O)CNC(=O)NCOC(C)=O | -163 | -170 |
| C=C(O)OCNC(=O)NC=C(C)O | CC(=O)CNC(=O)NCOC(C)=O | -147 | -154 |
| C=C(O)OCNC(O)=NC=C(C)O | CC(=O)CNC(=O)NCOC(C)=O | -199 | -205 |
| C=C(O)CNC(O)=NCOC(C)=O | CC(=O)CNC(=O)NCOC(C)=O | -112 | -118 |
| CC(=O)CNC(O)=NCS | CC(=O)CNC(=O)NCS | -61 | -61 |
| CC(O)=CN=C(O)NCS | CC(=O)CNC(=O)NCS | -85 | -88 |
| CC(O)=CNC(=O)NCS | CC(=O)CNC(=O)NCS | -36 | -36 |
| CC(=O)CN=C(O)NCS | CC(=O)CNC(=O)NCS | -60 | -64 |
| C=C(O)NCNC(O)=NCC#N | CC(=O)NCNC(=O)NCC#N | -174 | -178 |
| CC(O)=NCNC(O)=NCC#N | CC(=O)NCNC(=O)NCC#N | -122 | -128 |
| C=C(O)NCNC(=O)NCC#N | CC(=O)NCNC(=O)NCC#N | -110 | -117 |
| CC(O)=NCNC(=O)NCC#N | CC(=O)NCNC(=O)NCC#N | -65 | -71 |